# Reaction enthalpies from bond strengths, computed (isolated molecules, 298.15 K, bond dissociation enthalpies in kcal/mol, from a machine-learned potential, ±0.5 kcal/mol)

CC(=O)NN1CCC(S)C1 + methane, C → CSC1CCN(NC(C)=O)C1 + hydrogen, [H][H]; broken S-H in CC(=O)NN1CCC(S)C1 87.8, C-H in methane, C 104.7; formed S-C in CSC1CCN(NC(C)=O)C1 73.8, H-H in hydrogen, [H][H] 104.1; ΔH 192.5 - 177.9 = 14.6 kcal/mol